Isomers, calculated (isolated molecules, 298.15 K)

C14H18OS2 (±3 kJ/mol):

isomer,relative enthalpy (kJ/mol)
O[C@H](c1ccccc1)[C@H]1CSC[C@H]2CCS[C@@H]21,0
c1ccc(S[C@H]2OCCC[C@H]3SCC[C@@H]32)cc1,50

C18H24N2O2S2 (±1.4 kJ/mol):

isomer,relative enthalpy (kJ/mol)
O=C(Nc1ccccc1)[C@H]1CCO[C@@H]2[C@H]3CSCNC[C@@H]3SC[C@H]21,0
O=C(Nc1ccccc1)[C@H]1CCO[C@H]2[C@H]3CSCNC[C@@H]3SC[C@H]21,5
O=C(Nc1ccccc1)[C@H]1CCO[C@H]2[C@@H]3CSCNC[C@H]3SC[C@H]21,8
O=C(Nc1ccccc1)[C@H]1CCO[C@H]2[C@@H]1CS[C@@H]1CNCSC[C@H]21,14